Effects of one substituent (computed, isolated molecules, 298.15 K, ±3 kJ/mol)

Addition of hydrogen cyanide to the carbonyl group with C#N

substituent: molecule, product, reaction enthalpy (kJ/mol)
methoxy: COCC(CC=O)OC, COCC(CC(O)C#N)OC, -72.4
H: COC(C)CC=O, COC(C)CC(O)C#N, -71.0
methoxycarbonyl: COC(=O)CC(CC=O)OC, COC(=O)CC(CC(O)C#N)OC, -69.3
2-hydroxyethyl: COC(CC=O)CCCO, COC(CCCO)CC(O)C#N, -62.9
hydroxymethyl: COC(CC=O)CCO, COC(CCO)CC(O)C#N, -62.6
4-methylphenyl: COC(CC=O)Cc1ccc(C)cc1, COC(Cc1ccc(C)cc1)CC(O)C#N, -60.5
dimethylphosphino: COC(CC=O)CP(C)C, COC(CC(O)C#N)CP(C)C, -60.3
acetoxy: COC(CC=O)COC(C)=O, COC(COC(C)=O)CC(O)C#N, -49.4

Bond dissociation enthalpy

substituent: molecule, product, bond dissociation enthalpy (kJ/mol)
cyclopropyl: O=S(=O)(NCC1CC1)c1cccc(C2CC2)c1, O=[S](=O)c1cccc(C2CC2)c1 + [NH]CC1CC1, 309.3
hydroxymethyl: O=S(=O)(NCC1CC1)c1cccc(CO)c1, O=[S](=O)c1cccc(CO)c1 + [NH]CC1CC1, 312.2
aminomethyl: NCc1cccc(S(=O)(=O)NCC2CC2)c1, NCc1cccc([S](=O)=O)c1 + [NH]CC1CC1, 313.0
methyl: Cc1cccc(S(=O)(=O)NCC2CC2)c1, Cc1cccc([S](=O)=O)c1 + [NH]CC1CC1, 313.1
ethyl: CCc1cccc(S(=O)(=O)NCC2CC2)c1, CCc1cccc([S](=O)=O)c1 + [NH]CC1CC1, 313.6
vinyl: C=Cc1cccc(S(=O)(=O)NCC2CC2)c1, C=Cc1cccc([S](=O)=O)c1 + [NH]CC1CC1, 313.6
isopropyl: CC(C)c1cccc(S(=O)(=O)NCC2CC2)c1, CC(C)c1cccc([S](=O)=O)c1 + [NH]CC1CC1, 313.9
methylthio: CSc1cccc(S(=O)(=O)NCC2CC2)c1, CSc1cccc([S](=O)=O)c1 + [NH]CC1CC1, 314.0
acetamido: CC(=O)Nc1cccc(S(=O)(=O)NCC2CC2)c1, CC(=O)Nc1cccc([S](=O)=O)c1 + [NH]CC1CC1, 314.0
mercapto: O=S(=O)(NCC1CC1)c1cccc(S)c1, O=[S](=O)c1cccc(S)c1 + [NH]CC1CC1, 314.7
acetyl: CC(=O)c1cccc(S(=O)(=O)NCC2CC2)c1, CC(=O)c1cccc([S](=O)=O)c1 + [NH]CC1CC1, 315.3
ethynyl: C#Cc1cccc(S(=O)(=O)NCC2CC2)c1, C#Cc1cccc([S](=O)=O)c1 + [NH]CC1CC1, 315.3
methoxycarbonyl: COC(=O)c1cccc(S(=O)(=O)NCC2CC2)c1, COC(=O)c1cccc([S](=O)=O)c1 + [NH]CC1CC1, 315.4
fluoro: O=S(=O)(NCC1CC1)c1cccc(F)c1, O=[S](=O)c1cccc(F)c1 + [NH]CC1CC1, 315.7
carboxy: O=C(O)c1cccc(S(=O)(=O)NCC2CC2)c1, O=C(O)c1cccc([S](=O)=O)c1 + [NH]CC1CC1, 315.8
formyl: O=Cc1cccc(S(=O)(=O)NCC2CC2)c1, O=Cc1cccc([S](=O)=O)c1 + [NH]CC1CC1, 316.1
bromo: O=S(=O)(NCC1CC1)c1cccc(Br)c1, O=[S](=O)c1cccc(Br)c1 + [NH]CC1CC1, 316.3
trifluoromethyl: O=S(=O)(NCC1CC1)c1cccc(C(F)(F)F)c1, O=[S](=O)c1cccc(C(F)(F)F)c1 + [NH]CC1CC1, 316.9
cyano: N#Cc1cccc(S(=O)(=O)NCC2CC2)c1, N#Cc1cccc([S](=O)=O)c1 + [NH]CC1CC1, 318.1
methylsulfonyl: CS(=O)(=O)c1cccc(S(=O)(=O)NCC2CC2)c1, CS(=O)(=O)c1cccc([S](=O)=O)c1 + [NH]CC1CC1, 319.6

carbamoyl: NC(=O)c1ccc(S)s1, NC(=O)c1[c]cc(S)s1 + [H], 477.9
tert-butyl: CC(C)(C)c1ccc(S)s1, CC(C)(C)c1[c]cc(S)s1 + [H], 479.0
cyclopropyl: Sc1ccc(C2CC2)s1, Sc1c[c]c(C2CC2)s1 + [H], 481.3
isopropyl: CC(C)c1ccc(S)s1, CC(C)c1[c]cc(S)s1 + [H], 481.3
methyl: Cc1ccc(S)s1, Cc1[c]cc(S)s1 + [H], 481.8
hydroxymethyl: OCc1ccc(S)s1, OCc1[c]cc(S)s1 + [H], 482.2
H: Sc1cccs1, Sc1c[c]cs1 + [H], 482.4
dimethylamino: CN(C)c1ccc(S)s1, CN(C)c1[c]cc(S)s1 + [H], 482.5
amino: Nc1ccc(S)s1, Nc1[c]cc(S)s1 + [H], 485.0
acetoxy: CC(=O)Oc1ccc(S)s1, CC(=O)Oc1[c]cc(S)s1 + [H], 485.2
methoxy: COc1ccc(S)s1, COc1[c]cc(S)s1 + [H], 485.4
mercapto: Sc1ccc(S)s1, Sc1[c]cc(S)s1 + [H], 485.6
hydroxy: Oc1ccc(S)s1, Oc1[c]cc(S)s1 + [H], 486.2
carboxy: O=C(O)c1ccc(S)s1, O=C(O)c1[c]cc(S)s1 + [H], 487.9
bromo: Sc1ccc(Br)s1, Sc1c[c]c(Br)s1 + [H], 488.2
methoxycarbonyl: COC(=O)c1ccc(S)s1, COC(=O)c1[c]cc(S)s1 + [H], 488.2
cyano: N#Cc1ccc(S)s1, N#Cc1[c]cc(S)s1 + [H], 489.3
methylsulfonyl: CS(=O)(=O)c1ccc(S)s1, CS(=O)(=O)c1[c]cc(S)s1 + [H], 490.0
fluoro: Fc1ccc(S)s1, Fc1[c]cc(S)s1 + [H], 492.3
nitro: O=[N+]([O-])c1ccc(S)s1, O=[N+]([O-])c1[c]cc(S)s1 + [H], 494.9